## Bonds broken and formed, computed (isolated molecules, 298.15 K, bond dissociation enthalpies in kcal/mol, ±0.6 kcal/mol)

CP(C)C1COC(=O)C1[N+](=O)[O-] + chlorine, ClCl -> hydrogen chloride, Cl + CP(CCl)C1COC(=O)C1[N+](=O)[O-]
Broken: H-C in CP(C)C1COC(=O)C1[N+](=O)[O-] 98.0, Cl-Cl in chlorine, ClCl 57.8
Formed: H-Cl in hydrogen chloride, Cl 103.0, C-Cl in CP(CCl)C1COC(=O)C1[N+](=O)[O-] 79.1
ΔH = 155.8 - 182.1 = -26.3 kcal/mol